**Calculated dissociation curves (isolated molecules, molecules kept rigid in the shapes that they have in contact, zero with the same shapes far apart, machine-learned potential, ±0.004 eV)**

O=C(O)OC[SiH3] and benzene, c1ccccc1, H···C

distance (Å)  energy (eV)
1.98          -0.125
2.18          -0.211
2.38          -0.231
2.58          -0.220
2.78          -0.196
3.08          -0.155
3.38          -0.120
3.88          -0.076
4.38          -0.048
5.38          -0.020
6.38          -0.009
8.38          -0.002

C/N=C/P(C)C and methanethiol, CS, N···S

distance (Å)  energy (eV)
3.16          -0.101
3.36          -0.170
3.56          -0.187
3.76          -0.178
3.96          -0.158
4.26          -0.123
4.56          -0.093
5.06          -0.057
5.56          -0.035
6.56          -0.014
7.56          -0.007
9.56          -0.002

C=C(O)CCC and dimethyl sulfide, CSC, H···S

distance (Å)  energy (eV)
1.94          -0.129
2.14          -0.278
2.34          -0.311
2.54          -0.293
2.74          -0.254
3.04          -0.192
3.34          -0.140
3.84          -0.082
4.34          -0.049
5.34          -0.020
6.34          -0.009
8.34          -0.003

formate, O=C[O-] and phenol, Oc1ccccc1, O···H

distance (Å)  energy (eV)
1.16          -0.605
1.36          -1.214
1.56          -1.340
1.76          -1.274
1.96          -1.143
2.26          -0.931
2.56          -0.750
3.06          -0.531
3.56          -0.389
4.56          -0.227
5.56          -0.142
7.56          -0.073

O=C(Cl)CCCl and methane, C, C···C

distance (Å)  energy (eV)
3.10          -0.033
3.30          -0.078
3.50          -0.088
3.70          -0.082
3.90          -0.071
4.20          -0.053
4.50          -0.039
5.00          -0.022
5.50          -0.012
6.50          -0.005
7.50          -0.002
9.50          -0.001

C=CC[SiH2]OC and trimethylamine, CN(C)C, Si···N

distance (Å)  energy (eV)
2.55          -0.134
2.75          -0.269
2.95          -0.300
3.15          -0.283
3.35          -0.247
3.65          -0.189
3.95          -0.139
4.45          -0.083
4.95          -0.050
5.95          -0.019
6.95          -0.009
8.95          -0.003